Conformers (calculated, isolated molecules, atoms numbered as in the SMILES, hydrogens last, machine-learned potential, ±0.4 kJ/mol)

**Fc1ncncc1OC[C@H]1CCCOC1**

conformer: shape | energy above the lowest (kJ/mol)
1: C6-C7-O8-C9 0°; C7-O8-C9-C10 -179°; O8-C9-C10-C11 177°; C9 on C10 equatorial | 0.00
2: C6-C7-O8-C9 0°; C7-O8-C9-C10 179°; O8-C9-C10-C11 -62°; C9 on C10 equatorial | 0.60
3: C6-C7-O8-C9 -1°; C7-O8-C9-C10 -79°; O8-C9-C10-C11 178°; C9 on C10 equatorial | 3.79
4: C6-C7-O8-C9 3°; C7-O8-C9-C10 78°; O8-C9-C10-C11 59°; C9 on C10 equatorial | 5.40
5: C6-C7-O8-C9 113°; C7-O8-C9-C10 168°; O8-C9-C10-C11 -65°; C9 on C10 equatorial | 7.36

**CC(=O)N[C@]12CC[C@H]1N(CN)C[C@@H](C=O)C2**

1: C1-C2-N4-C5 -177°; C2-N4-C5-C6 52°; C8-N9-C10-N11 -65°; N9-C10-N11-H28 -48°; C12-C13-C14-O15 125°; N4 on C5 axial; C6 on C5 axial; C7 on C8 axial; C10 on N9 equatorial; C14 on C13 equatorial | 0.00
2: C1-C2-N4-C5 179°; C2-N4-C5-C6 -60°; C8-N9-C10-N11 -65°; N9-C10-N11-H28 168°; C12-C13-C14-O15 119°; N4 on C5 axial; C6 on C5 axial; C7 on C8 axial; C10 on N9 equatorial; C14 on C13 equatorial | 2.70
3: C1-C2-N4-C5 -179°; C2-N4-C5-C6 -59°; C8-N9-C10-N11 72°; N9-C10-N11-H28 160°; C12-C13-C14-O15 122°; N4 on C5 axial; C6 on C5 axial; C7 on C8 axial; C10 on N9 equatorial; C14 on C13 equatorial | 3.32
4: C1-C2-N4-C5 -175°; C2-N4-C5-C6 51°; C8-N9-C10-N11 169°; N9-C10-N11-H28 -69°; C12-C13-C14-O15 129° | 5.63
5: C1-C2-N4-C5 -175°; C2-N4-C5-C6 179°; C8-N9-C10-N11 161°; N9-C10-N11-H28 -44°; C12-C13-C14-O15 -3° | 9.38

**CC(=O)N[C@]12CC[C@@H]1N(CN)C[C@@H](C=O)C2**

1: C1-C2-N4-C5 -177°; C2-N4-C5-C6 -74°; C8-N9-C10-N11 60°; N9-C10-N11-H28 -60°; C12-C13-C14-O15 0°; N4 on C5 axial; C6 on C5 equatorial; C7 on C8 equatorial; C10 on N9 equatorial; C14 on C13 equatorial | 0.00
2: C1-C2-N4-C5 -179°; C2-N4-C5-C6 -73°; C8-N9-C10-N11 -72°; N9-C10-N11-H28 -54°; C12-C13-C14-O15 0°; N4 on C5 axial; C6 on C5 equatorial; C7 on C8 equatorial; C10 on N9 equatorial; C14 on C13 equatorial | 0.13
3: C1-C2-N4-C5 -179°; C2-N4-C5-C6 -73°; C8-N9-C10-N11 57°; N9-C10-N11-H28 90°; C12-C13-C14-O15 -1°; N4 on C5 axial; C6 on C5 equatorial; C7 on C8 equatorial; C10 on N9 equatorial; C14 on C13 equatorial | 2.13
4: C1-C2-N4-C5 -176°; C2-N4-C5-C6 -75°; C8-N9-C10-N11 57°; N9-C10-N11-H28 -150°; C12-C13-C14-O15 -2°; N4 on C5 axial; C6 on C5 equatorial; C7 on C8 equatorial; C10 on N9 equatorial; C14 on C13 equatorial | 2.23
5: C1-C2-N4-C5 -175°; C2-N4-C5-C6 -75°; C8-N9-C10-N11 -172°; N9-C10-N11-H28 -166°; C12-C13-C14-O15 2°; N4 on C5 axial; C6 on C5 equatorial; C7 on C8 equatorial; C10 on N9 equatorial; C14 on C13 equatorial | 2.82

**OCc1cccc(Cc2ccc(Cl)cc2)c1**

1: H17-O1-C2-C3 55°; O1-C2-C3-C4 58°; C6-C7-C8-C9 -116°; C7-C8-C9-C10 61° | 0.00
2: H17-O1-C2-C3 -54°; O1-C2-C3-C4 -60°; C6-C7-C8-C9 -124°; C7-C8-C9-C10 -130° | 0.32
3: H17-O1-C2-C3 53°; O1-C2-C3-C4 -112°; C6-C7-C8-C9 -55°; C7-C8-C9-C10 123° | 0.43
4: H17-O1-C2-C3 53°; O1-C2-C3-C4 -115°; C6-C7-C8-C9 70°; C7-C8-C9-C10 -105° | 0.48
5: H17-O1-C2-C3 53°; O1-C2-C3-C4 60°; C6-C7-C8-C9 69°; C7-C8-C9-C10 64° | 1.33

**CC(=O)NC/N=C/CCl**

1: C1-C2-N4-C5 -175°; C2-N4-C5-N6 79°; N4-C5-N6-C7 -111°; N6-C7-C8-Cl9 124° | 0.00
2: C1-C2-N4-C5 171°; C2-N4-C5-N6 -82°; N4-C5-N6-C7 108°; N6-C7-C8-Cl9 123° | 2.19
3: C1-C2-N4-C5 -177°; C2-N4-C5-N6 -177°; N4-C5-N6-C7 137°; N6-C7-C8-Cl9 126° | 7.91
4: C1-C2-N4-C5 -176°; C2-N4-C5-N6 -173°; N4-C5-N6-C7 140°; N6-C7-C8-Cl9 -123° | 8.49

**CC(=O)NC/N=C\CCl**

1: C1-C2-N4-C5 -171°; C2-N4-C5-N6 79°; N4-C5-N6-C7 -109°; N6-C7-C8-Cl9 -119° | 0.00
2: C1-C2-N4-C5 170°; C2-N4-C5-N6 -77°; N4-C5-N6-C7 109°; N6-C7-C8-Cl9 125° | 0.68
3: C1-C2-N4-C5 176°; C2-N4-C5-N6 -116°; N4-C5-N6-C7 72°; N6-C7-C8-Cl9 -107° | 2.63
4: C1-C2-N4-C5 -178°; C2-N4-C5-N6 178°; N4-C5-N6-C7 179°; N6-C7-C8-Cl9 180° | 5.52